Calculated conformers (isolated molecules, atoms numbered as in the SMILES, hydrogens last, ±0.004 eV):

C#CC[C@@H](F)CS(C)(=O)=O

| conformer | shape | energy above the lowest (eV) |
| --- | --- | --- |
| 1 | C2-C3-C4-F5 175°; C3-C4-C6-S7 170°; C4-C6-S7-C8 73° | 0.000 |
| 2 | C2-C3-C4-F5 -67°; C3-C4-C6-S7 169°; C4-C6-S7-C8 74° | 0.013 |
| 3 | C2-C3-C4-F5 174°; C3-C4-C6-S7 -66°; C4-C6-S7-C8 -72° | 0.049 |
| 4 | C2-C3-C4-F5 -64°; C3-C4-C6-S7 78°; C4-C6-S7-C8 179° | 0.063 |
| 5 | C2-C3-C4-F5 -68°; C3-C4-C6-S7 67°; C4-C6-S7-C8 -94° | 0.065 |

C#CC[C@@H](F)C[S@@](C)=O

| conformer | shape | energy above the lowest (eV) |
| --- | --- | --- |
| 1 | C2-C3-C4-F5 176°; C3-C4-C6-S7 174°; C4-C6-S7-C8 -172° | 0.000 |
| 2 | C2-C3-C4-F5 -62°; C3-C4-C6-S7 81°; C4-C6-S7-C8 -172° | 0.022 |
| 3 | C2-C3-C4-F5 173°; C3-C4-C6-S7 169°; C4-C6-S7-C8 80° | 0.029 |
| 4 | C2-C3-C4-F5 66°; C3-C4-C6-S7 77°; C4-C6-S7-C8 -179° | 0.042 |
| 5 | C2-C3-C4-F5 -68°; C3-C4-C6-S7 71°; C4-C6-S7-C8 -99° | 0.051 |

C#CC[C@@H](F)C[S@](C)=O

| conformer | shape | energy above the lowest (eV) |
| --- | --- | --- |
| 1 | C2-C3-C4-F5 175°; C3-C4-C6-S7 159°; C4-C6-S7-C8 67° | 0.000 |
| 2 | C2-C3-C4-F5 -69°; C3-C4-C6-S7 156°; C4-C6-S7-C8 67° | 0.002 |
| 3 | C2-C3-C4-F5 -68°; C3-C4-C6-S7 63°; C4-C6-S7-C8 171° | 0.009 |
| 4 | C2-C3-C4-F5 173°; C3-C4-C6-S7 -69°; C4-C6-S7-C8 178° | 0.039 |